Computed reaction enthalpies from bond strengths (gas phase, 298.15 K, bond dissociation enthalpies in kJ/mol, machine-learned potential, ±2 kJ/mol):

NC(CF)CS + CCl → CCF + NC(Cl)CS
Broken: C-C in NC(CF)CS 351.3, C-Cl in CCl 349.7
Formed: C-C in CCF 388.2, C-Cl in NC(Cl)CS 337.0
ΔH = 701.0 - 725.2 = -24.2 kJ/mol

CC(=O)CNC(=O)CCO + C → CCNC(=O)CCO + CC=O
Broken: C-C in CC(=O)CNC(=O)CCO 331.5, C-H in C 438.0
Formed: C-C in CCNC(=O)CCO 351.2, C-H in CC=O 372.9
ΔH = 769.5 - 724.1 = 45.4 kJ/mol

O=[N+]([O-])c1cccc(NCCl)c1 + BrBr → Br + O=[N+]([O-])c1cccc(NC(Cl)Br)c1
Broken: H-C in O=[N+]([O-])c1cccc(NCCl)c1 398.0, Br-Br in BrBr 192.5
Formed: H-Br in Br 364.7, C-Br in O=[N+]([O-])c1cccc(NC(Cl)Br)c1 255.1
ΔH = 590.5 - 619.8 = -29.3 kJ/mol

BrCCC1CO1 + Cl → ClCC1CO1 + CBr
Broken: C-C in BrCCC1CO1 367.1, Cl-H in Cl 431.1
Formed: C-Cl in ClCC1CO1 340.8, C-H in CBr 420.9
ΔH = 798.2 - 761.7 = 36.5 kJ/mol

COCCOC(=O)C=CC#N + ClCl → N#CC=CC(=O)OCCl + COCCl
Broken: C-C in COCCOC(=O)C=CC#N 359.5, Cl-Cl in ClCl 242.0
Formed: C-Cl in N#CC=CC(=O)OCCl 340.9, C-Cl in COCCl 349.0
ΔH = 601.5 - 689.9 = -88.4 kJ/mol